## Bond dissociation enthalpy by substituent, calculated (isolated molecules, 298.15 K, ±2 kJ/mol)

| substituent | molecule | product | bond dissociation enthalpy (kJ/mol) |
| --- | --- | --- | --- |
| tert-butyl | CC#CCC(CN)C(C)(C)C | CC#CC[C](CN)C(C)(C)C + [H] | 404 |
| cyclopropyl | CC#CCC(CN)C1CC1 | CC#CC[C](CN)C1CC1 + [H] | 408 |
| isopropyl | CC#CCC(CN)C(C)C | CC#CC[C](CN)C(C)C + [H] | 410 |
| bromo | CC#CCC(Br)CN | CC#CC[C](Br)CN + [H] | 412 |
| propargyl | C#CCC(CN)CC#CC | C#CC[C](CN)CC#CC + [H] | 416 |
| H | CC#CCCCN | CC#CC[CH]CN + [H] | 417 |

| substituent | molecule | product | bond dissociation enthalpy (kJ/mol) |
| --- | --- | --- | --- |
| isopropenyl | C=C(C)c1cc(CC(C)=O)no1 | C=C(C)c1[c]c(CC(C)=O)no1 + [H] | 508 |
| 2-oxopropyl | CC(=O)Cc1cc(CC(C)=O)on1 | CC(=O)Cc1[c]c(CC(C)=O)on1 + [H] | 509 |
| dihydroxyboryl | CC(=O)Cc1cc(B(O)O)on1 | CC(=O)Cc1[c]c(B(O)O)on1 + [H] | 510 |
| H | CC(=O)Cc1ccon1 | CC(=O)Cc1[c]con1 + [H] | 511 |
| amino | CC(=O)Cc1cc(N)on1 | CC(=O)Cc1[c]c(N)on1 + [H] | 512 |
| difluoromethyl | CC(=O)Cc1cc(C(F)F)on1 | CC(=O)Cc1[c]c(C(F)F)on1 + [H] | 513 |

| substituent | molecule | product | bond dissociation enthalpy (kJ/mol) |
| --- | --- | --- | --- |
| ethynyl | C#CC(O)C(=O)OCCc1ccccc1 | C#C[CH]O + O=[C]OCCc1ccccc1 | 318 |
| methylsulfonyl | CS(=O)(=O)C(O)C(=O)OCCc1ccccc1 | CS(=O)(=O)[CH]O + O=[C]OCCc1ccccc1 | 358 |
| acetamido | CC(=O)NC(O)C(=O)OCCc1ccccc1 | CC(=O)N[CH]O + O=[C]OCCc1ccccc1 | 358 |
| methylthio | CSC(O)C(=O)OCCc1ccccc1 | CS[CH]O + O=[C]OCCc1ccccc1 | 358 |
| dimethylamino | CN(C)C(O)C(=O)OCCc1ccccc1 | CN(C)[CH]O + O=[C]OCCc1ccccc1 | 365 |
| trifluoromethyl | O=C(OCCc1ccccc1)C(O)C(F)(F)F | O=[C]OCCc1ccccc1 + O[CH]C(F)(F)F | 367 |
| cyclopropyl | O=C(OCCc1ccccc1)C(O)C1CC1 | O=[C]OCCc1ccccc1 + O[CH]C1CC1 | 375 |
| hydroxymethyl | O=C(OCCc1ccccc1)C(O)CO | O=[C]OCCc1ccccc1 + O[CH]CO | 378 |
| methyl | CC(O)C(=O)OCCc1ccccc1 | C[CH]O + O=[C]OCCc1ccccc1 | 379 |
| tert-butyl | CC(C)(C)C(O)C(=O)OCCc1ccccc1 | CC(C)(C)[CH]O + O=[C]OCCc1ccccc1 | 380 |
| ethyl | CCC(O)C(=O)OCCc1ccccc1 | CC[CH]O + O=[C]OCCc1ccccc1 | 386 |
| isopropyl | CC(C)C(O)C(=O)OCCc1ccccc1 | CC(C)[CH]O + O=[C]OCCc1ccccc1 | 387 |